Computed conformers of CC(=O)O[C@@H]1CC[C@@H](C(C)=O)CC1 (gas phase, atoms numbered as in the SMILES, hydrogens last, ±0.4 kJ/mol)

conformer,shape,relative energy (kJ/mol)
1,C1-C2-O4-C5 180°; C2-O4-C5-C6 -82°; C7-C8-C9-C10 -150°; O4 on C5 equatorial; C9 on C8 equatorial,0.00
2,C1-C2-O4-C5 180°; C2-O4-C5-C6 -81°; C7-C8-C9-C10 -71°; O4 on C5 equatorial; C9 on C8 equatorial,0.03
3,C1-C2-O4-C5 -179°; C2-O4-C5-C6 -157°; C7-C8-C9-C10 81°; O4 on C5 equatorial; C9 on C8 equatorial,2.68
4,C1-C2-O4-C5 179°; C2-O4-C5-C6 -80°; C7-C8-C9-C10 -71°; O4 on C5 axial; C9 on C8 axial,3.55
5,C1-C2-O4-C5 -180°; C2-O4-C5-C6 64°; C7-C8-C9-C10 -155°; O4 on C5 equatorial; C9 on C8 equatorial,9.69